Distorted molecules: computed positions (Å) and forces (eV/Å, ±0.009); atoms in the order of the SMILES, hydrogens last

## CC(=O)Nc1ccc(S)cc1

Energy above the relaxed shape: 0.698 eV

atom x y z Fx Fy Fz
C1 1.135 -2.905 -2.084 0.010 0.034 -0.004
C2 0.731 -1.488 -1.746 0.000 -0.088 0.073
O3 0.764 -0.599 -2.573 -0.003 0.049 -0.037
N4 0.354 -1.307 -0.442 -0.019 -0.181 0.245
C5 -0.040 -0.118 0.199 0.202 1.215 -2.255
C6 -0.127 1.117 -0.579 -2.404 -0.661 11.234
C7 -0.547 2.233 0.265 0.643 -1.006 -2.175
C8 -0.848 2.157 1.622 0.153 -0.313 -0.333
S9 -1.364 3.546 2.577 0.005 0.022 -0.020
C10 -0.738 0.925 2.267 -0.011 0.007 0.005
C11 -0.339 -0.197 1.560 -0.015 0.326 -0.206
H12 0.808 -3.635 -1.347 -0.004 -0.010 0.011
H13 2.220 -2.944 -2.161 0.004 -0.002 -0.002
H14 0.720 -3.157 -3.054 -0.007 -0.007 -0.015
H15 0.369 -2.124 0.142 0.020 -0.049 -0.033
H16 0.085 1.182 -1.500 1.467 0.497 -6.562
H17 -0.627 3.180 -0.253 -0.061 0.165 0.149
H18 -1.314 4.439 1.585 0.001 -0.002 -0.001
H19 -0.963 0.841 3.321 -0.003 -0.006 0.005
H20 -0.258 -1.147 2.074 0.021 0.008 -0.079

## Fc1ccc(C2=NCCO2)cc1

Energy above the relaxed shape: 2.333 eV

atom x y z Fx Fy Fz
F1 -2.903 -3.423 1.032 -0.526 -0.448 0.074
C2 -2.121 -2.408 0.687 1.071 0.151 -0.559
C3 -1.975 -1.365 1.633 -1.176 -1.409 1.031
C4 -1.068 -0.376 1.417 0.840 1.352 -0.515
C5 -0.327 -0.429 0.190 0.551 3.481 2.073
C6 0.660 0.708 -0.128 -3.573 -0.208 3.766
N7 0.735 1.737 0.686 2.258 -0.968 -3.466
C8 1.863 2.563 -0.115 -0.346 -2.590 2.542
C9 2.063 1.860 -1.481 -12.428 2.002 4.578
O10 1.219 0.588 -1.285 2.743 1.501 -1.876
C11 -0.587 -1.365 -0.721 2.491 -2.733 -3.954
C12 -1.393 -2.480 -0.521 -1.412 1.000 2.314
H13 -2.545 -1.451 2.605 0.610 0.174 -1.384
H14 -0.957 0.484 2.130 0.124 -1.119 -0.888
H15 2.712 2.492 0.594 -0.079 0.018 -0.835
H16 1.499 3.531 -0.041 -0.439 1.908 -0.758
H17 2.925 1.674 -1.610 11.188 -2.975 -2.244
H18 1.553 2.423 -2.204 -0.283 0.428 -1.357
H19 0.117 -1.445 -1.647 -1.504 0.536 1.629
H20 -1.457 -3.315 -1.189 -0.113 -0.102 -0.173